Electron affinities of radicals (computed, isolated molecules, 298.15 K, from a machine-learned potential, ±0.5 kcal/mol)

radical: anion | electron affinity (kcal/mol)
O=C(F)[CH]c1ccc(Cl)cc1: O=C(F)[CH-]c1ccc(Cl)cc1 | 59.8
O=C(O)c1noc([S])n1: O=C(O)c1noc([S-])n1 | 93.0
[O]C(=O)c1noc(S)n1: O=C([O-])c1noc(S)n1 | 93.8